**Computed reaction enthalpies from bond strengths (isolated molecules, 298.15 K, bond dissociation enthalpies in kcal/mol, from a machine-learned potential, ±0.5 kcal/mol)**

C#CCCC(=O)C=C + O (water) -> C=CC(=O)CO + C#CC (propyne): ΔH 10.4 kcal/mol
  broken: C-C in C#CCCC(=O)C=C 73.7, O-H in O (water) 118.6
  formed: C-O in C=CC(=O)CO 90.4, C-H in C#CC (propyne) 91.5